**Isomers, computed (gas phase, 298.15 K)**

**C8H13NO3 (±0.9 kJ/mol)**

isomer	relative enthalpy (kJ/mol)
C[C@H]1C[C@H](C=O)CN[C@H]1C(=O)O	0
C[C@H]1C[C@@H](C=O)CN[C@@H]1C(=O)O	1
C[C@H]1C[C@@H](C=O)CN[C@H]1C(=O)O	5
C[C@H]1C[C@H](C=O)CN[C@@H]1C(=O)O	6

**C9H9FN2O2 (±3 kJ/mol)**

isomer	relative enthalpy (kJ/mol)
NC(=O)CC(=O)Nc1cccc(F)c1	0
NC(=O)/C(Cc1ccc(F)cc1)=N/O	193
Nc1ccc(CC(=O)O/N=C\F)cc1	255
O=[N+]([O-])c1ccc(N2C[C@H]2CF)cc1	484

**C15H14S (±1.1 kJ/mol)**

isomer	relative enthalpy (kJ/mol)
C(/C=C/c1cccs1)=C\Cc1ccccc1	0
C(=C/Cc1ccccc1)/C=C/c1cccs1	5
C(=C/c1cccs1)/C=C/Cc1ccccc1	10
C(/C=C\c1cccs1)=C/Cc1ccccc1	16

**C6H15NO3Si (±2 kJ/mol)**

isomer	relative enthalpy (kJ/mol)
C[Si](C)(C)N[C@H](CO)C(=O)O	0
C[Si](C)(C)COC(=O)OCN	79